## Reaction enthalpies from bond strengths, computed (gas phase, 298.15 K, bond dissociation enthalpies in kJ/mol, ±2 kJ/mol)

Fc1coc(-c2ccccc2)n1 + hydrogen sulfide, S → Fc1coc(S)n1 + benzene, c1ccccc1: ΔH 54.8 kJ/mol
  broken: C-C in Fc1coc(-c2ccccc2)n1 539.8, S-H in hydrogen sulfide, S 380.5
  formed: C-S in Fc1coc(S)n1 394.5, C-H in benzene, c1ccccc1 471.0

Fc1coc(Br)n1 + chlorine, ClCl → Fc1nc(Br)oc1Cl + hydrogen chloride, Cl: ΔH -97.7 kJ/mol
  broken: C-H in Fc1coc(Br)n1 518.6, Cl-Cl in chlorine, ClCl 242.0
  formed: C-Cl in Fc1nc(Br)oc1Cl 427.2, H-Cl in hydrogen chloride, Cl 431.1

Fc1coc(C2CC2)n1 + methane, C → Cc1coc(C2CC2)n1 + hydrogen fluoride, F: ΔH -56.4 kJ/mol
  broken: C-F in Fc1coc(C2CC2)n1 541.8, C-H in methane, C 438.0
  formed: C-C in Cc1coc(C2CC2)n1 465.9, F-H in hydrogen fluoride, F 570.3

Fc1coc(S)n1 + ammonia, N → Nc1coc(S)n1 + hydrogen fluoride, F: ΔH -42.7 kJ/mol
  broken: C-F in Fc1coc(S)n1 540.4, N-H in ammonia, N 448.6
  formed: C-N in Nc1coc(S)n1 461.4, F-H in hydrogen fluoride, F 570.3

Fc1cocn1 + hydrogen bromide, Br → Brc1cocn1 + hydrogen fluoride, F: ΔH -21.0 kJ/mol
  broken: C-F in Fc1cocn1 540.7, Br-H in hydrogen bromide, Br 364.7
  formed: C-Br in Brc1cocn1 356.1, F-H in hydrogen fluoride, F 570.3